Geometry, computed (gas phase, Å, at the energy minimum):

32
C13H11FN4O3
H 4.1895 0.1154 4.1547
H -2.8755 2.2113 -2.4365
H -1.2963 -0.9662 -5.4910
C 1.9839 -1.6342 2.3247
C -2.1619 1.3977 -2.4171
C 3.4712 -0.1422 3.3892
N -1.2295 2.2459 0.9429
O 0.0757 -1.7693 0.2659
N 3.2020 0.8373 2.5269
C -1.2319 1.3302 -1.3763
C -1.2405 2.3494 -0.3214
C -1.1553 0.9049 2.7738
H -0.2257 1.3581 3.1165
N 2.3294 0.6185 1.5475
H -2.5016 -1.8654 -4.5858
C 0.7418 -0.7757 0.3605
H 3.1453 -2.1653 4.0596
O 0.6947 0.2721 -0.4866
H 1.4667 -2.5715 2.1861
H 0.3246 -1.4607 -2.4779
O -1.2189 0.9176 1.3530
C -1.4874 -1.4729 -4.5462
C -0.3817 -0.6460 -2.4406
H -0.7883 -2.2987 -4.4394
F -1.3382 3.6002 -0.7803
N -2.2421 0.5149 -3.4048
C 1.7437 -0.5725 1.4521
C -0.3203 0.2843 -1.4191
C -1.3653 -0.5008 -3.4140
C 2.8893 -1.4069 3.3351
H -2.0057 1.4358 3.1969
H -1.1916 -0.1452 3.0514
SMILES: CO/N=C(/F)c1cnc(C)cc1OC(=O)c1cccnn1

32
C13H11FN4O3
H 1.1266 2.4889 -4.7154
C 3.5899 0.3231 -0.8006
C -2.3335 -0.8586 1.4445
C -2.6408 -0.9429 2.8007
H -4.3916 -0.3142 3.8317
C -1.0292 -0.6194 1.0655
C 0.3339 1.7183 -2.8666
N -1.7059 -0.8081 3.7492
C 0.9122 1.6205 -4.1106
H -4.0630 -2.0345 3.9472
O -0.7267 -0.6120 -0.2803
C 1.2182 0.3394 -4.5655
H 1.6766 0.1794 -5.5311
N 0.4199 -0.6792 -2.6675
C 1.3786 -0.2601 1.7402
C -4.0413 -1.1808 3.2727
C -0.0353 -0.4774 2.0355
N 0.9796 -0.7722 -3.8710
C -0.4720 0.6020 -0.8130
O 3.2002 0.1305 0.5546
H -4.7187 -1.3624 2.4420
H 3.2884 -0.5283 -1.4090
H 4.6717 0.4091 -0.7794
H -3.0928 -0.9780 0.6858
C 0.1119 0.5213 -2.1854
O -0.7058 1.6425 -0.2631
H 0.2795 -0.4941 4.1554
N 1.8264 -0.0085 0.5767
H 0.0591 2.6555 -2.4069
H 3.1486 1.2373 -1.1973
C -0.4524 -0.5875 3.3658
F 2.1874 -0.3499 2.7954
SMILES: CO/N=C(\F)c1cnc(C)cc1OC(=O)c1cccnn1